Calculated binding of pairs of molecules (gas phase, best geometry found, against the relaxed molecules far apart, from a machine-learned potential, ±0.1 kcal/mol)

pair: energy gained on contact (kcal/mol), closest contact
C=C[C@@H](C)Br with C=O: 3.4, H···O 2.59 Å